Tautomers (computed, isolated molecules, 298.15 K, ±2 kJ/mol):

| tautomer A | tautomer B | ΔH (A to B) (kJ/mol) | ΔG (A to B) (kJ/mol) | B at equilibrium (%) |
| --- | --- | --- | --- | --- |
| CCc1cc(NC(C)=O)ccc1[N+](=O)[O-] | CCc1cc(N=C(C)O)ccc1[N+](=O)[O-] | 45 | 47 | <1 |
| CCc1cc(NC(C)=O)ccc1[N+](=O)[O-] | C=C(O)Nc1ccc([N+](=O)[O-])c(CC)c1 | 99 | 101 | <1 |
| CCOC(=O)NCS(C)(=O)=O | CCOC(O)=NCS(C)(=O)=O | 68 | 71 | <1 |
| C=Cc1cocc1O | C=CC1=COCC1=O | -27 | -27 | >99 |